# Reaction energies (calculated, gas phase, 298.15 K, ±0.7 kcal/mol)

| reaction | type | ΔH (kcal/mol) |
| --- | --- | --- |
| CP(C)c1coc(S)c1 + ClCl ⇌ CP(C)c1coc(S)c1Cl + Cl | chlorination of the aromatic ring | -26.9 |
| CP(C)c1coc(S)c1 + O[N+](=O)[O-] ⇌ CP(C)c1cc(S)oc1[N+](=O)[O-] + O | nitration of the aromatic ring with nitric acid | -26.0 |
| CP(C)c1conn1 + ClCl ⇌ CP(C)c1nnoc1Cl + Cl | chlorination of the aromatic ring | -24.4 |
| CP(C)c1conn1 + O[N+](=O)[O-] ⇌ CP(C)c1nnoc1[N+](=O)[O-] + O | nitration of the aromatic ring with nitric acid | -17.4 |
| CP(C)c1csnn1 + ClCl ⇌ CP(CCl)c1csnn1 + Cl | chlorination of a saturated carbon | -25.9 |
| CP(C)c1csnn1 + ClCl ⇌ CP(C)c1nnsc1Cl + Cl | chlorination of the aromatic ring | -22.7 |
| CP(C)c1nc(OC(F)(F)F)cc(C(N)=O)n1 + O ⇌ CP(C)c1nc(OC(F)(F)F)cc(C(=O)O)n1 + N | hydrolysis of the C(=O)-N bond | 4.7 |
| CP(C)c1nc(OC(F)(F)F)cc(C(N)=O)n1 + ClCl ⇌ CP(C)c1nc(OC(F)(F)F)c(Cl)c(C(N)=O)n1 + Cl | chlorination of the aromatic ring | -19.9 |